Electron affinities of radicals, calculated (isolated molecules, 298.15 K, ±0.5 kcal/mol)

{"radical": "COC(=O)[C](C)CCCO", "anion": "COC(=O)[C-](C)CCCO", "electron_affinity_kcal_per_mol": 45.4}
{"radical": "COC(=O)C(C)CCC[O]", "anion": "COC(=O)C(C)CCC[O-]", "electron_affinity_kcal_per_mol": 48.8}